Computed bond dissociation enthalpies (gas phase, 298.15 K, from a machine-learned potential, ±0.5 kcal/mol)

C=CCOC(=O)NCO:

bond: radicals formed; bond dissociation enthalpy (kcal/mol)
C-O: [CH2]C=C (allyl radical) + [O]C(=O)NCO; 75.4
C-H: C=C[CH]OC(=O)NCO + [H] (hydrogen atom); 83.3
C-O: [CH2]NC(=O)OCC=C + [OH] (hydroxyl radical); 93.7
C-H: C=CCOC(=O)N[CH]O + [H] (hydrogen atom); 94.5
C-N: C=CCOC([NH])=O + [CH2]O; 98.8
C-C: [CH]=C (vinyl radical) + [CH2]OC(=O)NCO; 99.7
C-O: C=CC[O] + O=[C]NCO; 101.0
C-N: C=CCO[C]=O + [NH]CO; 103.0
O-H: C=CCOC(=O)NC[O] + [H] (hydrogen atom); 107.8
N-H: C=CCOC(=O)[N]CO + [H] (hydrogen atom); 109.3
C-H: C=[C]COC(=O)NCO + [H] (hydrogen atom); 110.1
C-H: [CH]=CCOC(=O)NCO + [H] (hydrogen atom); 111.8

CS(=O)(=O)CNCCl:

C-S: C[S](=O)=O + [CH2]NCCl; 65.2
C-S: [CH3] (methyl radical) + O=[S](=O)CNCCl; 69.8
C-Cl: [CH2]NCS(C)(=O)=O + [Cl] (chlorine atom); 80.0
C-N: CS(=O)(=O)C[NH] + [CH2]Cl; 86.2
C-N: [CH2]S(C)(=O)=O + [NH]CCl; 88.9
C-H: CS(=O)(=O)[CH]NCCl + [H] (hydrogen atom); 90.9
C-H: CS(=O)(=O)CN[CH]Cl + [H] (hydrogen atom); 96.8
N-H: CS(=O)(=O)C[N]CCl + [H] (hydrogen atom); 99.9
C-H: [CH2]S(=O)(=O)CNCCl + [H] (hydrogen atom); 104.7

CC(=O)c1cc(S)[nH]n1:

S-H: CC(=O)c1cc([S])[nH]n1 + [H] (hydrogen atom); 77.0
C-C: [CH3] (methyl radical) + O=[C]c1cc(S)[nH]n1; 87.7
C-S: CC(=O)c1c[c][nH]n1 + [SH] (sulfanyl radical); 94.3
C-H: [CH2]C(=O)c1cc(S)[nH]n1 + [H] (hydrogen atom); 95.9
N-H: CC(=O)C1=N[N]C(S)=C1 + [H] (hydrogen atom); 99.4
C-C: C[C]=O (acetyl radical) + Sc1c[c]n[nH]1; 103.7
C-H: CC(=O)c1[c]c(S)[nH]n1 + [H] (hydrogen atom); 122.6

O=C(CC(F)F)CC(O)[SiH3]:

C-C: [CH2]C(=O)CC(F)F + O[CH][SiH3]; 76.5
C-Si: O=C(C[CH]O)CC(F)F + [SiH3]; 79.2
C-C: O=[C]CC(F)F + [CH2]C(O)[SiH3]; 85.0
C-C: O=[C]CC(O)[SiH3] + [CH2]C(F)F; 85.3
C-C: [CH2]C(=O)CC(O)[SiH3] + F[CH]F; 88.2
C-O: O=C(C[CH][SiH3])CC(F)F + [OH] (hydroxyl radical); 89.1
C-H: O=C([CH]C(O)[SiH3])CC(F)F + [H] (hydrogen atom); 89.2
C-H: O=C(C[C](O)[SiH3])CC(F)F + [H] (hydrogen atom); 89.9
Si-H: O=C(CC(F)F)CC(O)[SiH2] + [H] (hydrogen atom); 92.8
C-H: O=C([CH]C(F)F)CC(O)[SiH3] + [H] (hydrogen atom); 96.2
O-H: [O]C([SiH3])CC(=O)CC(F)F + [H] (hydrogen atom); 98.8
C-H: O=C(C[C](F)F)CC(O)[SiH3] + [H] (hydrogen atom); 102.0
C-F: O=C(C[CH]F)CC(O)[SiH3] + [F] (fluorine atom); 120.9